Conformers of CCCCc1cccc(C=O)c1, calculated (gas phase, atoms numbered as in the SMILES, hydrogens last, ±0.4 kJ/mol)

conformer: shape | energy above the lowest (kJ/mol)
1: C1-C2-C3-C4 -180°; C2-C3-C4-C5 180°; C3-C4-C5-C6 90°; C8-C9-C10-O11 -180° | 0.00
2: C1-C2-C3-C4 179°; C2-C3-C4-C5 64°; C3-C4-C5-C6 74°; C8-C9-C10-O11 -179° | 0.05
3: C1-C2-C3-C4 63°; C2-C3-C4-C5 61°; C3-C4-C5-C6 71°; C8-C9-C10-O11 -180° | 1.39
4: C1-C2-C3-C4 64°; C2-C3-C4-C5 176°; C3-C4-C5-C6 87°; C8-C9-C10-O11 -180° | 2.38
5: C1-C2-C3-C4 -65°; C2-C3-C4-C5 -177°; C3-C4-C5-C6 92°; C8-C9-C10-O11 -180° | 2.39